Enthalpies of homolysis of CC(=O)Nc1cscc1Cc1ccccc1, computed (isolated molecules, 298.15 K, from a machine-learned potential, ±3 kJ/mol)

bond: radicals formed | enthalpy of homolysis (kJ/mol)
- C-H: CC(=O)Nc1[c]scc1Cc1ccccc1 + [H] | 495
- C-H: CC(=O)Nc1cs[c]c1Cc1ccccc1 + [H] | 493
- C-N: CC([NH])=O + [c]1cscc1Cc1ccccc1 | 476
- C-H: CC(=O)Nc1cscc1Cc1cc[c]cc1 + [H] | 473
- C-H: CC(=O)Nc1cscc1Cc1c[c]ccc1 + [H] | 471
- C-H: CC(=O)Nc1cscc1Cc1[c]cccc1 + [H] | 471
- C-H: [CH2]C(=O)Nc1cscc1Cc1ccccc1 + [H] | 409
- C-C: CC(=O)Nc1[c]csc1 + [CH2]c1ccccc1 | 401
- N-H: CC(=O)[N]c1cscc1Cc1ccccc1 + [H] | 395
- C-C: [CH2]c1cscc1NC(C)=O + [c]1ccccc1 | 388
- C-C: [CH3] + O=[C]Nc1cscc1Cc1ccccc1 | 373
- C-H: CC(=O)Nc1cscc1[CH]c1ccccc1 + [H] | 352
- C-N: C[C]=O + [NH]c1cscc1Cc1ccccc1 | 348